# Isomers of C6H7FO (calculated, isolated molecules, 298.15 K, from a machine-learned potential, ±0.8 kJ/mol)

isomer	enthalpy above the lowest of these (kJ/mol)
C=C(/C=C/F)C(C)=O	0.0
C=C(/C=C\F)C(C)=O	0.6